# Acidities of c1ccc(Cc2ncc[nH]2)cc1 (calculated, isolated molecules, 298.15 K, ±0.5 kcal/mol)

ion formed	atom	deprotonation enthalpy (kcal/mol)
c1ccc(Cc2ncc[n-]2)cc1	N	347.0